# Bond dissociation enthalpies (calculated, isolated molecules, 298.15 K, some bonds left out, ±0.02 eV)

## O=[N+]([O-])C(F)c1nnns1

bond: radicals formed, bond dissociation enthalpy (eV)
C-C: O=[N+]([O-])[CH]F + [c]1nnns1, 4.328
C-F: O=[N+]([O-])[CH]c1nnns1 + [F], 4.112
C-H: O=[N+]([O-])[C](F)c1nnns1 + [H], 3.860
C-N: O=[N+][O-] + F[CH]c1nnns1, 1.836

## O=[N+]([O-])C(O)Cc1cnoc1

C-H: O=[N+]([O-])C(O)Cc1[c]onc1 + [H], 5.169
C-H: O=[N+]([O-])C(O)Cc1[c]noc1 + [H], 5.100
C-C: [CH2]C(O)[N+](=O)[O-] + [c]1cnoc1, 4.894
O-H: [O]C(Cc1cnoc1)[N+](=O)[O-] + [H], 4.757
C-O: O=[N+]([O-])[CH]Cc1cnoc1 + [OH], 4.209
C-H: O=[N+]([O-])C(O)[CH]c1cnoc1 + [H], 4.024
C-H: O=[N+]([O-])[C](O)Cc1cnoc1 + [H], 3.744
C-C: O=[N+]([O-])[CH]O + [CH2]c1cnoc1, 3.021
C-N: O=[N+][O-] + O[CH]Cc1cnoc1, 2.655

## O=[N+]([O-])C(O)c1ncccn1

C-H: O=[N+]([O-])C(O)c1nc[c]cn1 + [H], 5.000
O-H: [O]C(c1ncccn1)[N+](=O)[O-] + [H], 4.942
C-H: O=[N+]([O-])C(O)c1n[c]ccn1 + [H], 4.687
C-O: O=[N+]([O-])[CH]c1ncccn1 + [OH], 4.056
C-H: O=[N+]([O-])[C](O)c1ncccn1 + [H], 3.873
C-C: O=[N+]([O-])[CH]O + [c]1ncccn1, 3.843
C-N: O=[N+][O-] + O[CH]c1ncccn1, 1.811

## O=[N+]([O-])C(O)c1nncc(NO)c1CO

O-H: [O]C(c1nncc(NO)c1CO)[N+](=O)[O-] + [H], 4.851
C-H: O=[N+]([O-])C(O)c1nn[c]c(NO)c1CO + [H], 4.791
O-H: [O]Cc1c(NO)cnnc1C(O)[N+](=O)[O-] + [H], 4.722
C-C: O=[N+]([O-])C(O)c1[c]c(NO)cnn1 + [CH2]O, 4.532
C-O: O=[N+]([O-])[CH]c1nncc(NO)c1CO + [OH], 4.203
C-C: O=[N+]([O-])[CH]O + OCc1[c]nncc1NO, 3.960
C-N: O=[N+]([O-])C(O)c1nnc[c]c1CO + [NH]O, 3.892
C-H: O=[N+]([O-])[C](O)c1nncc(NO)c1CO + [H], 3.838
C-O: [CH2]c1c(NO)cnnc1C(O)[N+](=O)[O-] + [OH], 3.725
C-H: O=[N+]([O-])C(O)c1nncc(NO)c1[CH]O + [H], 3.725
N-H: O=[N+]([O-])C(O)c1nncc([N]O)c1CO + [H], 3.544
O-H: [O]Nc1cnnc(C(O)[N+](=O)[O-])c1CO + [H], 3.313
N-O: [NH]c1cnnc(C(O)[N+](=O)[O-])c1CO + [OH], 2.502

## O=[N+]([O-])C1(CCNc2noc3c2SCCC3)CCCOC1

C-N: [NH]CCC1([N+](=O)[O-])CCCOC1 + [c]1noc2c1SCCC2, 4.723
C-H: O=[N+]([O-])C1(CCNc2noc3c2SCCC3)C[CH]COC1 + [H], 4.364
C-H: O=[N+]([O-])C1([CH]CNc2noc3c2SCCC3)CCCOC1 + [H], 4.358
C-H: O=[N+]([O-])C1(CCNc2noc3c2SC[CH]C3)CCCOC1 + [H], 4.276
C-H: O=[N+]([O-])C1(CCNc2noc3c2SCCC3)[CH]CCOC1 + [H], 4.239
C-H: O=[N+]([O-])C1(CCNc2noc3c2SCCC3)CC[CH]OC1 + [H], 4.207
C-H: O=[N+]([O-])C1(CCNc2noc3c2S[CH]CC3)CCCOC1 + [H], 4.027
N-H: O=[N+]([O-])C1(CC[N]c2noc3c2SCCC3)CCCOC1 + [H], 3.991
C-H: O=[N+]([O-])C1(C[CH]Nc2noc3c2SCCC3)CCCOC1 + [H], 3.949
C-H: O=[N+]([O-])C1(CCNc2noc3c2SCC[CH]3)CCCOC1 + [H], 3.691
C-C: [CH2]C1([N+](=O)[O-])CCCOC1 + [CH2]Nc1noc2c1SCCC2, 3.646
C-N: [CH2]CC1([N+](=O)[O-])CCCOC1 + [NH]c1noc2c1SCCC2, 3.378

## O=[N+]([O-])C1(F)CCNS1

C-H: O=[N+]([O-])C1(F)[CH]CNS1 + [H], 4.315
C-F: O=[N+]([O-])[C]1CCNS1 + [F], 4.271
C-H: O=[N+]([O-])C1(F)C[CH]NS1 + [H], 4.264
N-H: O=[N+]([O-])C1(F)CC[N]S1 + [H], 3.608